Conformers (computed, gas phase, atoms numbered as in the SMILES, hydrogens last, ±0.004 eV):

**CN(C)c1cccc(Oc2nc[nH]n2)c1**

{"conformer": "1", "shape": "C1-N2-C4-C5 -18°; C7-C8-O9-C10 42°; C8-O9-C10-N11 37°", "energy_above_the_lowest_ev": 0.000}
{"conformer": "2", "shape": "C1-N2-C4-C5 163°; C7-C8-O9-C10 -56°; C8-O9-C10-N11 168°", "energy_above_the_lowest_ev": 0.003}
{"conformer": "3", "shape": "C1-N2-C4-C5 -164°; C7-C8-O9-C10 -106°; C8-O9-C10-N11 -179°", "energy_above_the_lowest_ev": 0.005}
{"conformer": "4", "shape": "C1-N2-C4-C5 162°; C7-C8-O9-C10 -125°; C8-O9-C10-N11 -171°", "energy_above_the_lowest_ev": 0.007}
{"conformer": "5", "shape": "C1-N2-C4-C5 -179°; C7-C8-O9-C10 -112°; C8-O9-C10-N11 -176°", "energy_above_the_lowest_ev": 0.024}

**COC[C@H]1C=CCC[C@H]1CO**

{"conformer": "1", "shape": "C1-O2-C3-C4 177°; O2-C3-C4-C5 157°; C8-C9-C10-O11 -179°; C9-C10-O11-H27 -76°; hydrogen bond O11-H···O2 1.96 Å", "energy_above_the_lowest_ev": 0.000}
{"conformer": "2", "shape": "C1-O2-C3-C4 -86°; O2-C3-C4-C5 154°; C8-C9-C10-O11 179°; C9-C10-O11-H27 -80°; hydrogen bond O11-H···O2 1.97 Å", "energy_above_the_lowest_ev": 0.076}
{"conformer": "3", "shape": "C1-O2-C3-C4 -176°; O2-C3-C4-C5 -180°; C8-C9-C10-O11 -155°; C9-C10-O11-H27 -21°; hydrogen bond O11-H···O2 1.91 Å", "energy_above_the_lowest_ev": 0.086}
{"conformer": "4", "shape": "C1-O2-C3-C4 -180°; O2-C3-C4-C5 -54°; C8-C9-C10-O11 68°; C9-C10-O11-H27 70°; hydrogen bond O11-H···O2 1.98 Å", "energy_above_the_lowest_ev": 0.120}
{"conformer": "5", "shape": "C1-O2-C3-C4 -179°; O2-C3-C4-C5 179°; C8-C9-C10-O11 -53°; C9-C10-O11-H27 -173°", "energy_above_the_lowest_ev": 0.159}

**COC[C@H]1C=CCC[C@@H]1CO**

{"conformer": "1", "shape": "C1-O2-C3-C4 -179°; O2-C3-C4-C5 158°; C8-C9-C10-O11 163°; C9-C10-O11-H27 63°; hydrogen bond O11-H···O2 1.80 Å", "energy_above_the_lowest_ev": 0.000}
{"conformer": "2", "shape": "C1-O2-C3-C4 -80°; O2-C3-C4-C5 162°; C8-C9-C10-O11 160°; C9-C10-O11-H27 67°; hydrogen bond O11-H···O2 1.82 Å", "energy_above_the_lowest_ev": 0.043}
{"conformer": "3", "shape": "C1-O2-C3-C4 179°; O2-C3-C4-C5 171°; C8-C9-C10-O11 55°; C9-C10-O11-H27 64°", "energy_above_the_lowest_ev": 0.081}
{"conformer": "4", "shape": "C1-O2-C3-C4 176°; O2-C3-C4-C5 -78°; C8-C9-C10-O11 168°; C9-C10-O11-H27 -13°; hydrogen bond O11-H···O2 2.07 Å", "energy_above_the_lowest_ev": 0.086}
{"conformer": "5", "shape": "C1-O2-C3-C4 178°; O2-C3-C4-C5 169°; C8-C9-C10-O11 55°; C9-C10-O11-H27 178°", "energy_above_the_lowest_ev": 0.091}

**CC(=O)[C@H]1CCOC1=O**

{"conformer": "1", "shape": "C1-C2-C4-C5 170°", "energy_above_the_lowest_ev": 0.000}
{"conformer": "2", "shape": "C1-C2-C4-C5 169°", "energy_above_the_lowest_ev": 0.028}
{"conformer": "3", "shape": "C1-C2-C4-C5 -83°", "energy_above_the_lowest_ev": 0.113}

17
CC(=O)[C@H]1CCOC1=O conformer 1, 0.000 eV
C 1.5546 -0.7806 -1.7365
C 0.9368 0.2199 -0.8050
O 0.9643 1.4141 -0.9944
C 0.2395 -0.3575 0.4285
C -0.1565 0.6952 1.4491
C -1.5641 1.0711 0.9988
O -2.0964 -0.1090 0.3624
C -1.1037 -0.9341 -0.0196
O -1.2919 -1.9467 -0.6289
H 0.8465 -1.5837 -1.9395
H 2.4201 -1.2291 -1.2461
H 1.8669 -0.2936 -2.6543
H 0.8384 -1.1769 0.8216
H 0.5095 1.5531 1.4399
H -0.1792 0.2600 2.4462
H -2.2346 1.3243 1.8134
H -1.5503 1.8734 0.2644

17
CC(=O)[C@H]1CCOC1=O conformer 2, 0.028 eV
C -2.1934 -1.3049 0.1618
C -0.7135 -1.2591 -0.0730
O -0.0863 -2.1832 -0.5350
C -0.0106 0.0415 0.3080
C 1.5059 -0.0210 0.3095
C 1.8913 1.3898 -0.1140
O 0.8118 1.8517 -0.9459
C -0.3118 1.1477 -0.7048
O -1.3566 1.3961 -1.2317
H -2.6610 -0.4528 -0.3302
H -2.3896 -1.2157 1.2315
H -2.5996 -2.2396 -0.2103
H -0.4151 0.3880 1.2629
H 1.9271 -0.2934 1.2731
H 1.8260 -0.7532 -0.4290
H 2.7988 1.4391 -0.7068
H 1.9766 2.0689 0.7340

17
CC(=O)[C@H]1CCOC1=O conformer 3, 0.113 eV
C -0.8337 -1.8335 1.0065
C 0.4753 -1.0983 1.0661
O 1.4697 -1.5745 1.5639
C 0.5436 0.2808 0.4319
C 0.7762 0.2404 -1.0784
C 0.1625 1.5641 -1.5163
O -0.9178 1.8043 -0.5993
C -0.7265 1.1094 0.5470
O -1.4747 1.1820 1.4768
H -1.5244 -1.3685 1.7093
H -1.2845 -1.7539 0.0168
H -0.6778 -2.8750 1.2674
H 1.3448 0.8301 0.9291
H 1.8245 0.1492 -1.3468
H 0.2281 -0.5909 -1.5228
H 0.8720 2.3875 -1.4343
H -0.2574 1.5468 -2.5169

**O=C(O)C[C@H]1CN1c1ccc(Cl)cc1**

{"conformer": "1", "shape": "O1-C2-O3-H15 0°; O1-C2-C4-C5 -9°; C2-C4-C5-C6 -154°; C6-N7-C8-C9 -127°", "energy_above_the_lowest_ev": 0.000}
{"conformer": "2", "shape": "O1-C2-O3-H15 0°; O1-C2-C4-C5 1°; C2-C4-C5-C6 90°; C6-N7-C8-C9 55°", "energy_above_the_lowest_ev": 0.077}
{"conformer": "3", "shape": "O1-C2-O3-H15 1°; O1-C2-C4-C5 147°; C2-C4-C5-C6 -146°; C6-N7-C8-C9 -123°", "energy_above_the_lowest_ev": 0.077}
{"conformer": "4", "shape": "O1-C2-O3-H15 175°; O1-C2-C4-C5 -128°; C2-C4-C5-C6 -132°; C6-N7-C8-C9 55°", "energy_above_the_lowest_ev": 0.092}
{"conformer": "5", "shape": "O1-C2-O3-H15 0°; O1-C2-C4-C5 -9°; C2-C4-C5-C6 -159°; C6-N7-C8-C9 145°", "energy_above_the_lowest_ev": 0.103}

**CC(=O)c1ccc(C2CCC2)o1**

{"conformer": "1", "shape": "C1-C2-C4-C5 -180°; C6-C7-C8-C9 -127°", "energy_above_the_lowest_ev": 0.000}
{"conformer": "2", "shape": "C1-C2-C4-C5 0°; C6-C7-C8-C9 -127°", "energy_above_the_lowest_ev": 0.037}
{"conformer": "3", "shape": "C1-C2-C4-C5 -180°; C6-C7-C8-C9 -53°", "energy_above_the_lowest_ev": 0.052}
{"conformer": "4", "shape": "C1-C2-C4-C5 -178°; C6-C7-C8-C9 -93°", "energy_above_the_lowest_ev": 0.058}
{"conformer": "5", "shape": "C1-C2-C4-C5 179°; C6-C7-C8-C9 171°", "energy_above_the_lowest_ev": 0.087}